Distorted molecules: computed positions (Å) and forces (kcal/mol/Å, ±0.2); atoms in the order of the SMILES, hydrogens last

## C#Cc1ccc(C=C)s1

Energy above the relaxed shape: 24.0 kcal/mol

atom x y z Fx Fy Fz
C1 -4.017 0.798 0.480 -0.1 0.0 0.0
C2 -2.868 0.587 0.174 0.9 0.0 -0.1
C3 -1.517 0.341 -0.167 0.3 -0.1 -0.1
C4 -0.940 0.374 -1.412 0.8 -0.3 0.2
C5 0.442 0.073 -1.375 -0.5 0.1 0.6
C6 0.910 -0.184 -0.108 -1.0 0.2 -0.9
C7 2.275 -0.521 0.252 -7.5 1.0 7.2
C8 2.725 -0.757 1.489 -57.2 4.3 73.0
S9 -0.359 -0.058 1.051 0.1 0.0 0.2
H10 -5.028 0.985 0.742 -0.5 0.0 0.1
H11 -1.497 0.603 -2.306 -0.3 0.2 -0.4
H12 1.080 0.046 -2.245 0.2 -0.1 -0.3
H13 2.962 -0.575 -0.586 1.5 -0.5 1.3
H14 3.762 -1.003 1.662 -2.4 -0.2 6.6
H15 1.877 -0.698 2.610 65.7 -4.6 -87.4

## CC(C)c1cccc(-c2ccco2)c1

Energy above the relaxed shape: 34.8 kcal/mol

atom x y z Fx Fy Fz
C1 -1.609 -2.239 -2.181 107.2 1.3 -2.6
C2 -1.766 -1.367 -0.931 -68.1 -59.3 -7.0
C3 -3.200 -0.820 -0.962 -46.5 5.6 5.8
C4 -0.792 -0.319 -0.814 22.7 45.4 -2.9
C5 -0.673 0.712 -1.789 4.4 -0.8 5.6
C6 0.261 1.749 -1.639 4.1 7.4 -17.0
C7 1.145 1.822 -0.555 -54.7 -67.2 23.9
C8 0.978 0.817 0.460 -25.4 -5.5 -35.0
C9 1.829 0.806 1.603 57.0 16.9 55.6
C10 1.970 -0.017 2.701 40.9 55.3 2.2
C11 3.054 0.616 3.561 -62.0 -66.0 -7.0
C12 3.446 1.700 2.941 -61.8 -42.0 -53.6
O13 2.813 1.873 1.757 -47.3 -26.2 -24.6
C14 -0.041 -0.247 0.328 65.9 36.2 9.3
H15 -0.501 -2.680 -2.094 -48.3 16.0 -5.5
H16 -2.212 -3.121 -2.293 -18.0 3.8 -1.0
H17 -1.486 -1.584 -3.065 -17.0 -14.3 3.4
H18 -1.692 -2.085 -0.079 0.0 17.9 -7.5
H19 -3.510 -0.229 -0.045 12.9 -14.2 -24.0
H20 -3.452 -0.214 -1.864 17.5 -0.3 14.4
H21 -3.967 -1.634 -1.094 20.6 8.0 12.0
H22 -1.342 0.658 -2.653 9.3 5.7 6.0
H23 0.382 2.541 -2.406 -9.4 -16.6 9.3
H24 1.829 2.601 -0.441 23.1 21.4 3.3
H25 1.405 -0.891 2.893 -5.8 -12.6 6.4
H26 3.342 0.237 4.509 7.8 -2.9 11.1
H27 4.118 2.397 3.083 76.3 73.6 26.5
H28 -0.034 -1.064 1.064 -5.6 13.2 -7.1

## CC(C)(C)[C@@H](C=O)/C=C\c1cccs1

Energy above the relaxed shape: 211.9 kcal/mol

atom x y z Fx Fy Fz
C1 0.966 -1.127 -2.250 166.7 7.9 -69.6
C2 0.466 -1.545 -1.006 -23.8 -0.3 90.8
C3 -0.502 -2.727 -1.154 318.4 -92.4 269.2
C4 1.685 -1.830 -0.076 -34.9 51.3 28.6
C5 -0.312 -0.330 -0.315 41.9 1.5 -154.3
C6 -1.482 -0.112 -1.240 191.2 311.8 -60.6
O7 -1.439 1.160 -1.986 -12.1 -156.6 90.7
C8 -0.938 -0.582 0.846 -29.7 -35.6 199.2
C9 -0.911 0.250 1.920 -50.3 45.4 15.0
C10 -0.546 1.790 1.782 -37.3 -123.4 61.7
C11 -0.559 2.635 0.720 13.4 -9.7 70.9
C12 -0.171 3.859 1.331 -3.0 89.8 -265.9
C13 0.115 3.917 2.519 63.0 62.3 297.8
S14 -0.248 2.425 3.505 7.6 24.1 -101.0
H15 0.420 -0.939 -3.081 -61.4 12.2 -47.7
H16 1.656 -1.989 -2.597 -22.2 22.5 5.7
H17 1.797 -0.255 -2.339 -46.2 -35.1 24.9
H18 -1.049 -2.698 -1.828 -230.2 16.9 -237.3
H19 0.333 -3.573 -1.554 -50.4 38.7 20.8
H20 -0.688 -3.153 -0.090 -17.2 18.1 -50.6
H21 2.282 -2.670 -0.176 32.9 -35.6 -42.9
H22 1.341 -2.137 0.907 -13.3 19.6 14.7
H23 2.290 -0.876 0.007 -12.8 -29.8 0.2
H24 0.407 0.549 -0.376 -30.1 -21.1 7.2
H25 -2.224 -0.600 -1.502 -157.9 -120.6 -40.9
H26 -1.266 -1.556 1.283 3.2 6.6 -36.9
H27 -1.545 -0.126 2.913 48.3 30.5 -58.3
H28 -0.702 2.421 -0.303 -7.0 -4.1 -18.6
H29 0.087 4.767 0.573 -17.8 -44.6 47.7
H30 0.541 4.806 3.257 -29.0 -50.3 -60.4

## CC(=S)COC(F)(F)F

Energy above the relaxed shape: 102.5 kcal/mol

atom x y z Fx Fy Fz
C1 0.181 -0.667 -1.818 26.2 -56.3 41.0
C2 0.452 -1.231 -0.244 -79.5 -32.0 -103.4
S3 0.263 -2.818 0.170 9.3 25.1 -9.4
C4 0.691 -0.214 0.715 86.5 -33.8 117.4
O5 0.418 1.136 0.657 -30.0 -18.9 -104.3
C6 -0.984 1.430 0.860 316.2 149.8 196.8
F7 -1.033 2.701 0.718 -51.7 48.9 -83.2
F8 -0.713 1.527 2.267 -69.2 -39.3 43.5
F9 -1.812 0.685 0.581 -172.7 -132.7 -74.5
H10 -0.136 -1.571 -2.480 29.7 33.9 27.0
H11 1.249 -0.229 -1.996 -56.8 -5.5 -13.0
H12 -0.748 -0.057 -1.820 28.8 9.7 2.8
H13 0.375 -0.648 1.812 20.3 23.6 -56.7
H14 1.915 -0.392 0.661 -57.2 27.5 16.1